Distorted molecules: calculated positions (Å), displacements from the relaxed shape (Å), forces (eV/Å, ±0.009) and work on the way back, half of force times distance (eV); atoms in the order of the SMILES, hydrogens last

# C=C/C=C/[C@H]1C[C@@H]1OC(C)=O

23
positions, displacements, forces, work
C 3.370 -3.308 0.489 0.000 0.017 0.039 1.569 2.091 -3.146 0.044
C 2.324 -2.584 0.887 0.000 0.034 -0.009 0.507 -0.622 -0.612 0.008
C 1.888 -1.356 0.264 -0.024 -0.010 -0.065 -0.728 1.083 1.497 0.045
C 0.881 -0.609 0.825 0.007 0.028 0.033 0.776 -0.923 -0.972 0.026
C 0.436 0.651 0.216 0.041 0.010 -0.012 -1.656 2.405 0.906 0.027
C 0.730 1.096 -1.213 0.003 0.017 -0.033 -0.028 0.402 0.585 0.006
C -0.653 0.612 -0.925 -0.006 -0.005 -0.078 1.107 2.945 1.678 0.076
O -1.668 1.687 -0.882 -0.030 0.065 -0.040 0.955 -3.172 0.828 0.134
C -2.658 1.290 -0.005 0.031 -0.079 0.022 -2.230 7.468 -3.284 0.366
C -3.742 2.509 -0.060 -0.056 0.024 0.027 3.631 -0.386 -1.930 0.132
O -2.793 0.363 0.650 -0.009 -0.009 0.011 0.515 -4.418 2.361 -0.031
H 3.999 -2.888 -0.430 0.028 0.082 -0.053 -1.241 -1.115 2.057 0.118
H 3.674 -4.227 0.905 0.028 0.040 0.005 0.211 -0.758 0.497 0.011
H 1.785 -3.026 1.684 0.047 -0.031 -0.043 -0.876 0.138 0.778 0.039
H 2.508 -0.917 -0.524 0.016 0.053 -0.018 -0.342 -0.346 0.092 0.013
H 0.315 -0.989 1.696 0.005 0.031 0.060 0.422 0.257 -0.593 0.013
H 0.263 1.548 1.008 0.005 0.101 0.069 0.328 -2.145 -2.095 0.180
H 0.900 2.185 -1.334 0.048 0.047 0.009 -0.288 -0.989 -0.077 0.031
H 1.325 0.444 -1.824 -0.009 0.007 -0.026 0.281 0.014 -0.191 -0.001
H -0.972 -0.347 -1.206 0.024 -0.004 -0.009 -0.564 -0.888 -0.530 0.003
H -3.130 3.423 0.224 0.079 0.005 0.020 -1.127 -0.962 -0.326 0.050
H -4.068 2.594 -1.141 -0.025 -0.007 -0.033 0.204 0.028 1.446 0.027
H -4.496 2.265 0.611 0.018 0.002 0.035 -1.428 -0.108 1.030 -0.005

Sum of the work: 1.311 eV. Energy above the relaxed shape: 1.374 eV

# CSCSSCBr

14
positions, displacements, forces, work
C 0.607 1.516 1.149 0.000 0.000 0.000 -0.003 0.000 -0.030 0.000
S -1.031 0.775 1.073 0.000 0.000 0.000 0.020 -0.022 0.024 0.000
C -1.372 0.982 -0.678 0.000 0.000 0.000 0.035 -0.004 0.044 0.000
S -0.250 0.139 -1.833 0.000 0.000 0.000 0.089 -0.063 0.134 0.000
S -0.621 -1.823 -1.487 0.000 0.000 0.000 -0.914 -0.202 -1.479 0.000
C 0.542 -2.370 -0.329 0.035 -0.126 -0.174 -0.170 5.109 4.511 0.717
Br 2.389 -2.080 -0.607 0.000 0.000 0.000 0.798 -0.241 -0.536 0.000
H 0.948 1.418 2.177 0.000 0.000 0.000 0.003 0.001 0.014 0.000
H 0.567 2.570 0.884 0.000 0.000 0.000 -0.002 -0.004 0.001 0.000
H 1.296 0.989 0.490 0.000 0.000 0.000 -0.012 -0.005 0.008 0.000
H -1.314 2.036 -0.957 0.000 0.000 0.000 -0.002 -0.009 -0.017 0.000
H -2.387 0.627 -0.842 0.000 0.000 0.000 0.007 0.004 -0.003 0.000
H 0.326 -3.290 0.075 0.000 0.000 0.000 -0.382 -2.416 0.184 0.000
H 0.336 -1.616 0.711 0.000 0.000 0.000 0.532 -2.146 -2.854 0.000

Sum of the work: 0.717 eV. Energy above the relaxed shape: 0.862 eV

# CC(C)(C)/C=C/Br

18
positions, displacements, forces, work
C -0.724 -0.667 1.389 0.000 0.000 0.000 0.284 0.173 0.076 0.000
C 0.120 -0.067 0.259 0.000 0.000 0.000 0.537 0.363 -0.378 0.000
C 0.722 -1.189 -0.578 0.000 0.000 0.000 -0.069 -0.060 -0.007 0.000
C 1.294 0.812 0.802 0.049 0.035 -0.064 -3.071 -2.156 4.406 0.254
C -0.766 0.844 -0.551 0.000 0.000 0.000 -0.082 -0.009 -0.025 0.000
C -1.022 0.714 -1.847 0.000 0.000 0.000 0.005 -0.008 -0.015 0.000
Br -2.148 1.911 -2.777 0.000 0.000 0.000 -0.003 0.011 -0.005 0.000
H -1.156 0.117 2.010 0.000 0.000 0.000 -0.017 0.011 0.023 0.000
H -1.537 -1.270 0.986 0.000 0.000 0.000 0.041 0.025 -0.039 0.000
H -0.105 -1.303 2.024 0.000 0.000 0.000 -0.009 0.005 0.010 0.000
H 1.356 -1.818 0.049 0.000 0.000 0.000 -0.013 0.018 -0.003 0.000
H -0.054 -1.822 -1.011 0.000 0.000 0.000 0.009 -0.017 -0.014 0.000
H 1.337 -0.793 -1.386 0.000 0.000 0.000 0.005 -0.009 -0.017 0.000
H 0.839 1.587 1.472 0.000 0.000 0.000 0.529 -0.313 -0.713 0.000
H 1.877 0.159 1.504 0.000 0.000 0.000 -0.136 0.591 -0.750 0.000
H 1.865 1.215 0.083 0.000 0.000 0.000 1.980 1.391 -2.550 0.000
H -1.222 1.667 -0.009 0.000 0.000 0.000 0.016 -0.020 -0.002 0.000
H -0.626 -0.063 -2.481 0.000 0.000 0.000 -0.005 0.003 0.000 0.000

Sum of the work: 0.254 eV. Energy above the relaxed shape: 0.236 eV